# Tautomeric equilibria, computed (isolated molecules, 298.15 K, from a machine-learned potential, ±0.3 kcal/mol)

tautomer A	tautomer B	ΔH (A to B) (kcal/mol)	ΔG (A to B) (kcal/mol)	B at equilibrium (%)
OC=C1CCN=N1	O=CC1=NNCC1	-9.1	-8.8	>99
O=CC1CCN=N1	O=CC1=NNCC1	-7.2	-6.6	>99
N=C(O)c1ccnnn1	NC(=O)c1ccnnn1	-14.0	-14.2	>99